Conformers, calculated (isolated molecules, atoms numbered as in the SMILES, hydrogens last, from a machine-learned potential, ±0.4 kJ/mol):

**N#CC(F)(F)c1ccnc(CCO)c1**

conformer	shape	energy above the lowest (kJ/mol)
1	C2-C3-C6-C7 -90°; N9-C10-C11-C12 -31°; C10-C11-C12-O13 71°; C11-C12-O13-H21 -58°; hydrogen bond O13-H···N9 2.06 Å	0.0
2	C2-C3-C6-C7 -85°; N9-C10-C11-C12 43°; C10-C11-C12-O13 -72°; C11-C12-O13-H21 52°; hydrogen bond O13-H···N9 2.05 Å	0.0
3	C2-C3-C6-C7 -4°; N9-C10-C11-C12 -40°; C10-C11-C12-O13 71°; C11-C12-O13-H21 -54°; hydrogen bond O13-H···N9 2.05 Å	0.1
4	C2-C3-C6-C7 -86°; N9-C10-C11-C12 87°; C10-C11-C12-O13 65°; C11-C12-O13-H21 -173°	6.5
5	C2-C3-C6-C7 -94°; N9-C10-C11-C12 -79°; C10-C11-C12-O13 -65°; C11-C12-O13-H21 174°	6.9

**N#CC(F)(F)c1nnc(CO/C=N\c2cnc(Br)s2)o1**

conformer	shape	energy above the lowest (kJ/mol)
1	C2-C3-C6-N7 -2°; N8-C9-C10-O11 109°; C9-C10-O11-C12 -76°; C10-O11-C12-N13 173°; C12-N13-C14-C15 4°	0.0
2	C2-C3-C6-N7 -2°; N8-C9-C10-O11 -113°; C9-C10-O11-C12 78°; C10-O11-C12-N13 -173°; C12-N13-C14-C15 -2°	0.1
3	C2-C3-C6-N7 -2°; N8-C9-C10-O11 -118°; C9-C10-O11-C12 -93°; C10-O11-C12-N13 174°; C12-N13-C14-C15 1°	1.9

**N#C[C@H](N(CB(O)O)[C@H]1N[C@@H]1O)S(=O)(=O)c1ncco1**

conformer	shape	energy above the lowest (kJ/mol)
1	C2-C3-N4-C5 155°; C3-N4-C5-B6 143°; N4-C5-B6-O7 -159°; C5-B6-O7-H24 5°; C5-B6-O8-H25 7°; hydrogen bond O8-H···N10 1.84 Å	0.0
2	C2-C3-N4-C5 -42°; C3-N4-C5-B6 -133°; N4-C5-B6-O7 22°; C5-B6-O7-H24 4°; C5-B6-O8-H25 -178°	9.6
3	C2-C3-N4-C5 -68°; C3-N4-C5-B6 146°; N4-C5-B6-O7 150°; C5-B6-O7-H24 176°; C5-B6-O8-H25 -3°	9.7
4	C2-C3-N4-C5 -55°; C3-N4-C5-B6 84°; N4-C5-B6-O7 -149°; C5-B6-O7-H24 -177°; C5-B6-O8-H25 -3°	16.7
5	C2-C3-N4-C5 40°; C3-N4-C5-B6 58°; N4-C5-B6-O7 1°; C5-B6-O7-H24 -179°; C5-B6-O8-H25 2°; hydrogen bond N10-H···O15 2.30 Å	20.7